Calculated conformers (gas phase, atoms numbered as in the SMILES, hydrogens last, ±0.4 kJ/mol)

NC(=O)[C@@H]1C=C[C@H](C(=O)O)C=C1

conformer: shape, relative energy (kJ/mol)
- 1: H13-N1-C2-O3 172°; N1-C2-C4-C5 80°; C6-C7-C8-O9 -84°; C7-C8-O10-H19 -176°; hydrogen bond N1-H···O9 2.07 Å, 0.0
- 2: H13-N1-C2-O3 179°; N1-C2-C4-C5 -121°; C6-C7-C8-O9 118°; C7-C8-O10-H19 0°; hydrogen bond O10-H···O3 1.77 Å, 4.2

NC(=O)[C@@H]1C=C[C@@H](C(=O)O)C=C1

- 1: H13-N1-C2-O3 -5°; N1-C2-C4-C5 25°; C6-C7-C8-O9 4°; C7-C8-O10-H19 -180°, 0.0
- 2: H13-N1-C2-O3 2°; N1-C2-C4-C5 -81°; C6-C7-C8-O9 2°; C7-C8-O10-H19 180°, 8.5
- 3: H13-N1-C2-O3 169°; N1-C2-C4-C5 -89°; C6-C7-C8-O9 121°; C7-C8-O10-H19 180°, 9.2
- 4: H13-N1-C2-O3 -176°; N1-C2-C4-C5 25°; C6-C7-C8-O9 -89°; C7-C8-O10-H19 4°, 12.8
- 5: H13-N1-C2-O3 177°; N1-C2-C4-C5 -162°; C6-C7-C8-O9 -149°; C7-C8-O10-H19 -5°, 20.6

C#C[C@H]1COC(=O)[C@H]1C1CC1

- 1: C6-C8-C9-C10 -46°, 0.0
- 2: C6-C8-C9-C10 -152°, 3.0
- 3: C6-C8-C9-C10 -155°, 3.8
- 4: C6-C8-C9-C10 -45°, 7.1
- 5: C6-C8-C9-C10 172°, 14.2

FC(F)c1nnc(NC(F)(F)F)o1

- 1: F1-C2-C4-N5 -122°; N6-C7-N8-C9 -147°; C7-N8-C9-F10 168°, 0.0
- 2: F1-C2-C4-N5 -119°; N6-C7-N8-C9 16°; C7-N8-C9-F10 175°, 2.6

FC(F)CC=C=Cc1ccccc1

- 1: F1-C2-C4-C5 -179°; C2-C4-C5-C6 -114°; C6-C7-C8-C9 4°, 0.0
- 2: F1-C2-C4-C5 -179°; C2-C4-C5-C6 -115°; C6-C7-C8-C9 1°, 0.1
- 3: F1-C2-C4-C5 -59°; C2-C4-C5-C6 114°; C6-C7-C8-C9 4°, 1.0
- 4: F1-C2-C4-C5 -176°; C2-C4-C5-C6 -112°; C6-C7-C8-C9 180°, 3.5

C#CCC[C@H](O)S

- 1: C2-C3-C4-C5 -63°; C3-C4-C5-O6 -60°; C4-C5-O6-H14 -175°; C4-C5-S7-H15 57°, 0.0
- 2: C2-C3-C4-C5 62°; C3-C4-C5-O6 -172°; C4-C5-O6-H14 -172°; C4-C5-S7-H15 58°, 1.2
- 3: C2-C3-C4-C5 -177°; C3-C4-C5-O6 -58°; C4-C5-O6-H14 -171°; C4-C5-S7-H15 56°, 2.6
- 4: C2-C3-C4-C5 60°; C3-C4-C5-O6 -170°; C4-C5-O6-H14 -71°; C4-C5-S7-H15 -174°, 4.4
- 5: C2-C3-C4-C5 180°; C3-C4-C5-O6 -58°; C4-C5-O6-H14 -73°; C4-C5-S7-H15 -175°, 4.4